## Conformers (calculated, gas phase, atoms numbered as in the SMILES, hydrogens last, from a machine-learned potential, ±0.4 kJ/mol)

### C=C(C)[C@@H]1C=CCC[C@H]1F

conformer: shape | energy above the lowest (kJ/mol)
- 1: C1-C2-C4-C5 26° | 0.00
- 2: C1-C2-C4-C5 -119° | 1.63
- 3: C1-C2-C4-C5 -112° | 5.77
- 4: C1-C2-C4-C5 121° | 8.51

### C=C(C)[C@@H]1C=CCC[C@H]1[N+](=O)[O-]

- 1: C1-C2-C4-C5 -124°; C8-C9-N10-O11 62° | 0.00
- 2: C1-C2-C4-C5 35°; C8-C9-N10-O11 61° | 3.89
- 3: C1-C2-C4-C5 25°; C8-C9-N10-O11 116° | 4.96
- 4: C1-C2-C4-C5 -114°; C8-C9-N10-O11 105° | 10.63

### C=C(C)[C@@H]1C=CCC[C@@H]1c1ccc(C#N)cc1

- 1: C1-C2-C4-C5 37°; C8-C9-C10-C11 -33° | 0.00
- 2: C1-C2-C4-C5 9°; C8-C9-C10-C11 95° | 3.82
- 3: C1-C2-C4-C5 -118°; C8-C9-C10-C11 160° | 5.27

### C=C(C)[C@@H]1CCC=C[C@@H]1C(C)C

- 1: C1-C2-C4-C5 13°; C8-C9-C10-C11 62° | 0.00
- 2: C1-C2-C4-C5 94°; C8-C9-C10-C11 64° | 2.20
- 3: C1-C2-C4-C5 20°; C8-C9-C10-C11 145° | 5.71
- 4: C1-C2-C4-C5 16°; C8-C9-C10-C11 157° | 9.28

### C=C(C)[C@@H]1CCC=C[C@H]1C(C)C

- 1: C1-C2-C4-C5 -114°; C8-C9-C10-C11 -68° | 0.00
- 2: C1-C2-C4-C5 68°; C8-C9-C10-C11 56° | 4.89
- 3: C1-C2-C4-C5 114°; C8-C9-C10-C11 -162° | 7.73
- 4: C1-C2-C4-C5 97°; C8-C9-C10-C11 71° | 8.52
- 5: C1-C2-C4-C5 85°; C8-C9-C10-C11 171° | 13.79

### C=C(C)[C@@H]1CCC=C[C@@H]1[C@@H]1CO1

- 1: C1-C2-C4-C5 16°; C8-C9-C10-C11 136° | 0.00
- 2: C1-C2-C4-C5 -147°; C8-C9-C10-C11 13° | 3.02
- 3: C1-C2-C4-C5 90°; C8-C9-C10-C11 145° | 6.84
- 4: C1-C2-C4-C5 3°; C8-C9-C10-C11 -116° | 10.69
- 5: C1-C2-C4-C5 -116°; C8-C9-C10-C11 143° | 10.95